Bond dissociation enthalpies (computed, gas phase, 298.15 K, ±0.4 kcal/mol):

CC(C#N)N(C)C:

bond: radicals formed; bond dissociation enthalpy (kcal/mol)
C-C: [CH3] + CN(C)[CH]C#N; 72.9
C-C: C[CH]N(C)C + [C]#N; 112.5
C-N: C[CH]C#N + C[N]C; 71.1
C-N: C[N]C(C)C#N + [CH3]; 80.6
C-H: [CH2]C(C#N)N(C)C + [H]; 102.6
C-H: C[C](C#N)N(C)C + [H]; 83.0
C-H: [CH2]N(C)C(C)C#N + [H]; 94.2

CC(C#N)P(C)C:

C-C: [CH3] + CP(C)[CH]C#N; 78.7
C-C: C[CH]P(C)C + [C]#N; 117.3
C-P: C[CH]C#N + C[P]C; 65.8
C-P: C[P]C(C)C#N + [CH3]; 76.0
C-H: [CH2]C(C#N)P(C)C + [H]; 101.3
C-H: C[C](C#N)P(C)C + [H]; 88.4
C-H: [CH2]P(C)C(C)C#N + [H]; 98.8

CC(C#N)S(C)(=O)=O:

C-C: [CH3] + CS(=O)(=O)[CH]C#N; 86.7
C-C: C[CH]S(C)(=O)=O + [C]#N; 115.7
C-S: C[CH]C#N + C[S](=O)=O; 59.1
C-S: CC(C#N)[S](=O)=O + [CH3]; 74.0
C-H: [CH2]C(C#N)S(C)(=O)=O + [H]; 102.4
C-H: C[C](C#N)S(C)(=O)=O + [H]; 92.4
C-H: [CH2]S(=O)(=O)C(C)C#N + [H]; 104.9

CC(C#N)[N+](=O)[O-]:

C-C: [CH3] + N#C[CH][N+](=O)[O-]; 85.5
C-C: C[CH][N+](=O)[O-] + [C]#N; 107.6
C-H: [CH2]C(C#N)[N+](=O)[O-] + [H]; 103.8
C-H: C[C](C#N)[N+](=O)[O-] + [H]; 89.4
C-N: C[CH]C#N + O=[N+][O-]; 45.4

CC(C#N)[Si](C)(C)C:

C-C: [CH3] + C[Si](C)(C)[CH]C#N; 80.1
C-C: C[CH][Si](C)(C)C + [C]#N; 119.8
C-Si: C[CH]C#N + C[Si](C)C; 83.6
C-Si: CC(C#N)[Si](C)C + [CH3]; 93.2
C-H: [CH2]C(C#N)[Si](C)(C)C + [H]; 99.9
C-H: C[C](C#N)[Si](C)(C)C + [H]; 89.7
C-H: [CH2][Si](C)(C)C(C)C#N + [H]; 101.4

CC(C#N)c1ccc(C#N)cc1:

C-C: [CH3] + N#C[CH]c1ccc(C#N)cc1; 71.8
C-C: C[CH]c1ccc(C#N)cc1 + [C]#N; 104.8
C-C: C[CH]C#N + N#Cc1cc[c]cc1; 93.2
C-C: CC(C#N)c1cc[c]cc1 + [C]#N; 133.4
C-H: [CH2]C(C#N)c1ccc(C#N)cc1 + [H]; 103.7
C-H: C[C](C#N)c1ccc(C#N)cc1 + [H]; 80.6
C-H: CC(C#N)c1[c]cc(C#N)cc1 + [H]; 113.3
C-H: CC(C#N)c1c[c]c(C#N)cc1 + [H]; 114.7